**Computed tautomers (gas phase, 298.15 K, ±0.6 kcal/mol)**

tautomer A	tautomer B	ΔH (A to B) (kcal/mol)	ΔG (A to B) (kcal/mol)
OC(=Nc1cc(=S)[nH]o1)NC1CCNC1	O=C(Nc1cc(S)no1)NC1CCNC1	-16.5	-17.3
OC(=NC1CCNC1)N=c1cc(S)[nH]o1	O=C(Nc1cc(S)no1)NC1CCNC1	-33.5	-33.7
OC(=Nc1cc(S)no1)NC1CCNC1	O=C(Nc1cc(S)no1)NC1CCNC1	-8.3	-8.8
OC(=NC1CCNC1)N=C1CC(=S)NO1	O=C(Nc1cc(S)no1)NC1CCNC1	-27.9	-29.3
OC(=NCc1ccccc1)NCc1ccccc1	O=C(NCc1ccccc1)NCc1ccccc1	-16.9	-17.1
CC(O)=C1CCCC1c1ccccc1	CC(=O)C1CCCC1c1ccccc1	-8.2	-8.3
C=C(O)C1CCCC1c1ccccc1	CC(=O)C1CCCC1c1ccccc1	-12.0	-12.4
O=C1C=CC(C(=O)O)N=N1	O=C(O)c1ccc(O)nn1	-33.9	-33.2
O=C1C=CC(=C(O)O)N=N1	O=C(O)c1ccc(O)nn1	-31.4	-31.1
O=C(O)c1ccc(=O)[nH]n1	O=C(O)c1ccc(O)nn1	3.8	4.0
CC(C)(C)N1CCC(S(C)(=O)=O)C=C1O	CC(C)(C)N1CCC(S(C)(=O)=O)CC1=O	-21.2	-21.4
CN(C)COC(O)=CBr	CN(C)COC(=O)CBr	-24.8	-25.4